# Geometry and vibrations of O=C(OC(F)(F)F)c1ncoc1O/C(=N\O)c1cncs1, C9H4F3N3O5S, computed (gas phase, Å, at the energy minimum)

25
C9H4F3N3O5S
C -1.6356 -2.0698 3.6672
C 0.2219 0.6719 -1.6861
H -0.9489 2.7309 -3.7960
F 3.7478 -1.0651 -0.4618
O -1.5098 2.0073 -1.9287
O -1.6152 0.8501 0.0002
S -0.6895 -0.6372 3.5816
C 1.1360 -0.3110 -1.1285
C -2.1912 -1.3631 1.6757
C -1.3238 -0.3606 2.0132
H -2.7195 -1.4238 0.7385
O 0.0591 2.6987 0.7431
C -0.9272 1.1205 -1.1083
C 3.1524 -1.4234 -1.5873
H 0.6836 3.2610 1.2080
H -1.6027 -2.6953 4.5455
O 0.9877 -0.8707 -0.0800
O 2.1992 -0.5185 -1.9743
C -0.9450 0.7787 1.2072
F 4.0539 -1.4525 -2.5502
C -0.6614 2.0718 -2.9982
N 0.3724 1.3184 -2.9110
N -0.1297 1.6548 1.6450
F 2.6536 -2.6385 -1.4382
N -2.3681 -2.3345 2.6234

Vibrational wavenumbers, cm⁻¹: 20, 25, 32, 48, 53, 76, 107, 122, 140, 160, 186, 214, 229, 257, 301, 311, 376, 379, 385, 407, 441, 466, 505, 522, 575, 606, 622, 643, 655, 660, 677, 686, 760, 777, 788, 821, 837, 857, 872, 886, 892, 892, 939, 989, 1050, 1102, 1118, 1144, 1188, 1234, 1262, 1265, 1277, 1295, 1322, 1339, 1354, 1402, 1442, 1454, 1562, 1570, 1655, 1701, 1817, 3230, 3244, 3294, 3835
Zero-point energy: 90.6 kcal/mol
Entropy at 298.15 K (vibrations below 60 cm^-1 counted as 60): 581.6 J/(mol K)
Rotational constants (GHz): 0.369, 0.214, 0.160